Geometry, calculated (isolated molecules, Å, at the energy minimum):

Cl[C@@H]1COCO1, C3H5ClO2:

11
Cl[C@@H]1COCO1 C3H5ClO2
O -0.90 1.03 0.00
C -0.18 0.71 1.16
H -1.20 -0.17 -1.62
H 0.36 0.70 -1.62
H -0.07 -1.96 -0.46
C -0.38 0.18 -1.01
O 0.00 -0.69 1.11
Cl 2.06 -1.01 -0.53
H -0.77 0.96 2.03
C 0.28 -0.97 -0.22
H 0.80 1.21 1.17

Rotational constants (GHz): 6.143, 2.211, 1.930

ClC[C@@H]1COCO1, C4H7ClO2:

14
ClC[C@@H]1COCO1 C4H7ClO2
C -0.75 0.28 1.62
C -0.32 0.07 -0.62
C 0.25 -1.22 -1.15
H -0.91 -0.43 2.43
H -0.84 0.61 -1.41
H 0.86 -1.71 -0.40
C 0.71 0.94 0.10
H -0.55 -1.89 -1.47
H 1.72 0.80 -0.26
Cl 1.29 -0.90 -2.57
O -1.25 -0.27 0.41
O 0.62 0.47 1.44
H 0.43 2.00 0.05
H -1.25 1.23 1.82

Rotational constants (GHz): 5.689, 1.240, 1.115

Clc1ccc([C@@H]2COCO2)cc1, C9H9ClO2:

21
Clc1ccc([C@@H]2COCO2)cc1 C9H9ClO2
O -2.12 -0.04 -0.39
C 0.24 1.04 0.79
C 2.18 0.55 2.10
H -3.63 0.13 -1.79
H -0.02 -1.29 -2.50
O -1.83 -0.36 -2.62
C 2.11 -0.79 1.74
H 0.00 0.46 -2.11
C 1.09 -1.20 0.90
H -2.40 1.44 -1.79
C -2.57 0.36 -1.67
H -0.51 1.74 0.44
C 0.15 -0.30 0.41
H 1.32 2.50 1.94
H 2.84 -1.49 2.12
H -1.10 -1.82 -0.41
Cl 3.45 1.08 3.16
C 1.25 1.47 1.64
C -0.90 -0.76 -0.56
C -0.56 -0.48 -2.02
H 1.02 -2.25 0.62

Rotational constants (GHz): 2.956, 0.349, 0.332

FC(F)[C@@H]1COCO1, C4H6F2O2:

14
FC(F)[C@@H]1COCO1 C4H6F2O2
O -0.11 1.12 -1.50
H 1.77 -0.33 0.31
F 0.47 -0.01 2.53
O 0.26 -1.01 -0.89
H -0.55 -0.47 -2.69
H -1.62 -0.26 -1.26
H 0.29 -1.81 1.68
C -0.60 -0.18 -1.65
C 0.05 -0.77 1.48
C 0.68 -0.24 0.22
F -1.30 -0.66 1.42
H 1.04 1.93 -0.02
C 0.24 1.20 -0.12
H -0.62 1.50 0.48

Rotational constants (GHz): 4.020, 1.547, 1.414